Calculated bond dissociation enthalpy by substituent (isolated molecules, 298.15 K, ±0.02 eV):

substituent,molecule,product,bond dissociation enthalpy (eV)
ethyl,CCCC(=S)OCS(C)(=O)=O,CCCC(=S)O[CH]S(C)(=O)=O + [H],4.269
H,CC(=S)OCS(C)(=O)=O,CC(=S)O[CH]S(C)(=O)=O + [H],4.276
fluoromethyl,CS(=O)(=O)COC(=S)CCF,CS(=O)(=O)[CH]OC(=S)CCF + [H],4.285
fluoro,CS(=O)(=O)COC(=S)CF,CS(=O)(=O)[CH]OC(=S)CF + [H],4.291
formyl,CS(=O)(=O)COC(=S)CC=O,CS(=O)(=O)[CH]OC(=S)CC=O + [H],4.291
2-thienyl,CS(=O)(=O)COC(=S)Cc1cccs1,CS(=O)(=O)[CH]OC(=S)Cc1cccs1 + [H],4.333

substituent,molecule,product,bond dissociation enthalpy (eV)
dihydroxyboryl,CCCC(=O)B(O)O,CC[CH]C(=O)B(O)O + [H],3.837
carboxy,CCCC(=O)C(=O)O,CC[CH]C(=O)C(=O)O + [H],3.882
carbamoyl,CCCC(=O)C(N)=O,CC[CH]C(=O)C(N)=O + [H],3.895
H,CCCC=O,CC[CH]C=O + [H],3.933
vinyl,C=CC(=O)CCC,C=CC(=O)[CH]CC + [H],3.960
carboxymethyl,CCCC(=O)CC(=O)O,CC[CH]C(=O)CC(=O)O + [H],3.962
2-oxopropyl,CCCC(=O)CC(C)=O,CC[CH]C(=O)CC(C)=O + [H],3.977
isopropyl,CCCC(=O)C(C)C,CC[CH]C(=O)C(C)C + [H],3.986
phenyl,CCCC(=O)c1ccccc1,CC[CH]C(=O)c1ccccc1 + [H],3.990
aminomethyl,CCCC(=O)CN,CC[CH]C(=O)CN + [H],3.992
benzyl,CCCC(=O)Cc1ccccc1,CC[CH]C(=O)Cc1ccccc1 + [H],3.993
mercapto,CCCC(=O)S,CC[CH]C(=O)S + [H],4.020

substituent,molecule,product,bond dissociation enthalpy (eV)
bromo,O=[N+]([O-])CC(O)CBr,O=[N+]([O-])C[CH]CBr + [OH],4.080
methylsulfonyl,CS(=O)(=O)CC(O)C[N+](=O)[O-],CS(=O)(=O)C[CH]C[N+](=O)[O-] + [OH],4.089
tert-butyl,CC(C)(C)CC(O)C[N+](=O)[O-],CC(C)(C)C[CH]C[N+](=O)[O-] + [OH],4.091
methylthio,CSCC(O)C[N+](=O)[O-],CSC[CH]C[N+](=O)[O-] + [OH],4.108
nitro,O=[N+]([O-])CC(O)C[N+](=O)[O-],O=[N+]([O-])C[CH]C[N+](=O)[O-] + [OH],4.137
trifluoromethyl,O=[N+]([O-])CC(O)CC(F)(F)F,O=[N+]([O-])C[CH]CC(F)(F)F + [OH],4.152
mercapto,O=[N+]([O-])CC(O)CS,O=[N+]([O-])C[CH]CS + [OH],4.160
chloro,O=[N+]([O-])CC(O)CCl,O=[N+]([O-])C[CH]CCl + [OH],4.165
cyclopropyl,O=[N+]([O-])CC(O)CC1CC1,O=[N+]([O-])C[CH]CC1CC1 + [OH],4.171
isopropyl,CC(C)CC(O)C[N+](=O)[O-],CC(C)C[CH]C[N+](=O)[O-] + [OH],4.171
acetoxy,CC(=O)OCC(O)C[N+](=O)[O-],CC(=O)OC[CH]C[N+](=O)[O-] + [OH],4.173
dimethylamino,CN(C)CC(O)C[N+](=O)[O-],CN(C)C[CH]C[N+](=O)[O-] + [OH],4.176
phenyl,O=[N+]([O-])CC(O)Cc1ccccc1,O=[N+]([O-])C[CH]Cc1ccccc1 + [OH],4.176
H,CC(O)C[N+](=O)[O-],C[CH]C[N+](=O)[O-] + [OH],4.177
dimethoxyphosphoryl,COP(=O)(CC(O)C[N+](=O)[O-])OC,COP(=O)(C[CH]C[N+](=O)[O-])OC + [OH],4.181
vinyl,C=CCC(O)C[N+](=O)[O-],C=CC[CH]C[N+](=O)[O-] + [OH],4.181
formyl,O=CCC(O)C[N+](=O)[O-],O=CC[CH]C[N+](=O)[O-] + [OH],4.181
fluoro,O=[N+]([O-])CC(O)CF,O=[N+]([O-])C[CH]CF + [OH],4.183
methoxy,COCC(O)C[N+](=O)[O-],COC[CH]C[N+](=O)[O-] + [OH],4.186
acetyl,CC(=O)CC(O)C[N+](=O)[O-],CC(=O)C[CH]C[N+](=O)[O-] + [OH],4.186
methyl,CCC(O)C[N+](=O)[O-],CC[CH]C[N+](=O)[O-] + [OH],4.187
hydroxymethyl,O=[N+]([O-])CC(O)CCO,O=[N+]([O-])C[CH]CCO + [OH],4.188
ethyl,CCCC(O)C[N+](=O)[O-],CCC[CH]C[N+](=O)[O-] + [OH],4.190
carboxy,O=C(O)CC(O)C[N+](=O)[O-],O=C(O)C[CH]C[N+](=O)[O-] + [OH],4.192
phosphonooxy,O=[N+]([O-])CC(O)COP(=O)(O)O,O=[N+]([O-])C[CH]COP(=O)(O)O + [OH],4.195
hydroxy,O=[N+]([O-])CC(O)CO,O=[N+]([O-])C[CH]CO + [OH],4.198
cyano,N#CCC(O)C[N+](=O)[O-],N#CC[CH]C[N+](=O)[O-] + [OH],4.199
benzyl,O=[N+]([O-])CC(O)CCc1ccccc1,O=[N+]([O-])C[CH]CCc1ccccc1 + [OH],4.203
amino,NCC(O)C[N+](=O)[O-],NC[CH]C[N+](=O)[O-] + [OH],4.206
methoxycarbonyl,COC(=O)CC(O)C[N+](=O)[O-],COC(=O)C[CH]C[N+](=O)[O-] + [OH],4.208
azido,[N-]=[N+]=NCC(O)C[N+](=O)[O-],[N-]=[N+]=NC[CH]C[N+](=O)[O-] + [OH],4.211
ethynyl,C#CCC(O)C[N+](=O)[O-],C#CC[CH]C[N+](=O)[O-] + [OH],4.216
carbamoyl,NC(=O)CC(O)C[N+](=O)[O-],NC(=O)C[CH]C[N+](=O)[O-] + [OH],4.245
aminomethyl,NCCC(O)C[N+](=O)[O-],NCC[CH]C[N+](=O)[O-] + [OH],4.250
phosphono,O=[N+]([O-])CC(O)CP(=O)(O)O,O=[N+]([O-])C[CH]CP(=O)(O)O + [OH],4.257
acetamido,CC(=O)NCC(O)C[N+](=O)[O-],CC(=O)NC[CH]C[N+](=O)[O-] + [OH],4.287